**Calculated bond dissociation enthalpy by substituent (isolated molecules, 298.15 K, from a machine-learned potential, ±0.5 kcal/mol)**

substituent	molecule	product	bond dissociation enthalpy (kcal/mol)
dimethylamino	COP(C)(=O)OCN(C)C	CO[P](C)=O + CN(C)C[O]	111.3
2-furyl	COP(C)(=O)OCc1ccco1	CO[P](C)=O + [O]Cc1ccco1	112.4
allyl	C=CCCOP(C)(=O)OC	C=CCC[O] + CO[P](C)=O	110.7
difluoromethyl	COP(C)(=O)OCC(F)F	CO[P](C)=O + [O]CC(F)F	110.9
nitro	COP(C)(=O)OC[N+](=O)[O-]	CO[P](C)=O + [O]C[N+](=O)[O-]	111.2

substituent	molecule	product	bond dissociation enthalpy (kcal/mol)
methoxycarbonyl	COC(=O)CC(=O)N(C)CC=O	COC(=O)CC(=O)[N]CC=O + [CH3]	91.7
methylsulfonyl	CN(CC=O)C(=O)CS(C)(=O)=O	[CH3] + CS(=O)(=O)CC(=O)[N]CC=O	92.5
benzyl	CN(CC=O)C(=O)CCc1ccccc1	[CH3] + O=CC[N]C(=O)CCc1ccccc1	91.3
aminomethyl	CN(CC=O)C(=O)CCN	[CH3] + NCCC(=O)[N]CC=O	89.8
cyano	CN(CC=O)C(=O)CC#N	[CH3] + N#CCC(=O)[N]CC=O	90.3

substituent	molecule	product	bond dissociation enthalpy (kcal/mol)
H	C=C(C)C(=O)CCC=O	C=C(C)[C]=O + [CH2]CC=O	84.7
2-oxopropyl	C=C(C)C(=O)CCC(=O)CC(C)=O	C=C(C)[C]=O + [CH2]CC(=O)CC(C)=O	86.2
methoxy	C=C(C)C(=O)CCC(=O)OC	C=C(C)[C]=O + [CH2]CC(=O)OC	85.0
carboxy	C=C(C)C(=O)CCC(=O)C(=O)O	C=C(C)[C]=O + [CH2]CC(=O)C(=O)O	85.0
chloro	C=C(C)C(=O)CCC(=O)Cl	C=C(C)[C]=O + [CH2]CC(=O)Cl	84.8